# Bond strengths (calculated, isolated molecules, 298.15 K, ±0.5 kcal/mol)

## CCC1CC(C(C)=O)C(=O)O1

{"bond": "C-H", "radicals_formed": "[CH2]CC1CC(C(C)=O)C(=O)O1 + [H] (hydrogen atom)", "bond_dissociation_enthalpy_kcal_per_mol": 102.0}
{"bond": "C-H", "radicals_formed": "CCC1[CH]C(C(C)=O)C(=O)O1 + [H] (hydrogen atom)", "bond_dissociation_enthalpy_kcal_per_mol": 100.3}
{"bond": "C-H", "radicals_formed": "C[CH]C1CC(C(C)=O)C(=O)O1 + [H] (hydrogen atom)", "bond_dissociation_enthalpy_kcal_per_mol": 99.9}
{"bond": "C-H", "radicals_formed": "CC[C]1CC(C(C)=O)C(=O)O1 + [H] (hydrogen atom)", "bond_dissociation_enthalpy_kcal_per_mol": 97.1}
{"bond": "C-H", "radicals_formed": "[CH2]C(=O)C1CC(CC)OC1=O + [H] (hydrogen atom)", "bond_dissociation_enthalpy_kcal_per_mol": 96.6}
{"bond": "C-C", "radicals_formed": "[CH3] (methyl radical) + [CH2]C1CC(C(C)=O)C(=O)O1", "bond_dissociation_enthalpy_kcal_per_mol": 91.6}
{"bond": "C-C", "radicals_formed": "[CH2]C (ethyl radical) + CC(=O)C1C[CH]OC1=O", "bond_dissociation_enthalpy_kcal_per_mol": 90.3}
{"bond": "C-H", "radicals_formed": "CCC1C[C](C(C)=O)C(=O)O1 + [H] (hydrogen atom)", "bond_dissociation_enthalpy_kcal_per_mol": 89.8}
{"bond": "C-C", "radicals_formed": "CCC1CC([C]=O)C(=O)O1 + [CH3] (methyl radical)", "bond_dissociation_enthalpy_kcal_per_mol": 88.4}
{"bond": "C-C", "radicals_formed": "CCC1C[CH]C(=O)O1 + C[C]=O (acetyl radical)", "bond_dissociation_enthalpy_kcal_per_mol": 79.0}

## CCC1CC(C(C)C)C(=O)O1

{"bond": "C-H", "radicals_formed": "[CH2]CC1CC(C(C)C)C(=O)O1 + [H] (hydrogen atom)", "bond_dissociation_enthalpy_kcal_per_mol": 101.8}
{"bond": "C-H", "radicals_formed": "[CH2]C(C)C1CC(CC)OC1=O + [H] (hydrogen atom)", "bond_dissociation_enthalpy_kcal_per_mol": 101.7}
{"bond": "C-H", "radicals_formed": "C[CH]C1CC(C(C)C)C(=O)O1 + [H] (hydrogen atom)", "bond_dissociation_enthalpy_kcal_per_mol": 99.7}
{"bond": "C-H", "radicals_formed": "CCC1[CH]C(C(C)C)C(=O)O1 + [H] (hydrogen atom)", "bond_dissociation_enthalpy_kcal_per_mol": 98.6}
{"bond": "C-H", "radicals_formed": "CCC1CC([C](C)C)C(=O)O1 + [H] (hydrogen atom)", "bond_dissociation_enthalpy_kcal_per_mol": 96.7}
{"bond": "C-H", "radicals_formed": "CC[C]1CC(C(C)C)C(=O)O1 + [H] (hydrogen atom)", "bond_dissociation_enthalpy_kcal_per_mol": 96.1}
{"bond": "C-H", "radicals_formed": "CCC1C[C](C(C)C)C(=O)O1 + [H] (hydrogen atom)", "bond_dissociation_enthalpy_kcal_per_mol": 91.5}
{"bond": "C-C", "radicals_formed": "[CH3] (methyl radical) + [CH2]C1CC(C(C)C)C(=O)O1", "bond_dissociation_enthalpy_kcal_per_mol": 91.0}
{"bond": "C-C", "radicals_formed": "[CH2]C (ethyl radical) + CC(C)C1C[CH]OC1=O", "bond_dissociation_enthalpy_kcal_per_mol": 89.1}
{"bond": "C-C", "radicals_formed": "C[CH]C1CC(CC)OC1=O + [CH3] (methyl radical)", "bond_dissociation_enthalpy_kcal_per_mol": 88.0}
{"bond": "C-C", "radicals_formed": "CCC1C[CH]C(=O)O1 + C[CH]C (isopropyl radical)", "bond_dissociation_enthalpy_kcal_per_mol": 83.1}

## CCC1CC(C(C)C)OC1=O

{"bond": "C-H", "radicals_formed": "[CH2]C(C)C1CC(CC)C(=O)O1 + [H] (hydrogen atom)", "bond_dissociation_enthalpy_kcal_per_mol": 102.1}
{"bond": "C-H", "radicals_formed": "[CH2]CC1CC(C(C)C)OC1=O + [H] (hydrogen atom)", "bond_dissociation_enthalpy_kcal_per_mol": 101.6}
{"bond": "C-H", "radicals_formed": "CCC1[CH]C(C(C)C)OC1=O + [H] (hydrogen atom)", "bond_dissociation_enthalpy_kcal_per_mol": 99.6}
{"bond": "C-H", "radicals_formed": "C[CH]C1CC(C(C)C)OC1=O + [H] (hydrogen atom)", "bond_dissociation_enthalpy_kcal_per_mol": 99.1}
{"bond": "C-H", "radicals_formed": "CCC1CC([C](C)C)OC1=O + [H] (hydrogen atom)", "bond_dissociation_enthalpy_kcal_per_mol": 98.4}
{"bond": "C-H", "radicals_formed": "CCC1C[C](C(C)C)OC1=O + [H] (hydrogen atom)", "bond_dissociation_enthalpy_kcal_per_mol": 96.4}
{"bond": "C-H", "radicals_formed": "CC[C]1CC(C(C)C)OC1=O + [H] (hydrogen atom)", "bond_dissociation_enthalpy_kcal_per_mol": 91.7}
{"bond": "C-C", "radicals_formed": "[CH3] (methyl radical) + [CH2]C1CC(C(C)C)OC1=O", "bond_dissociation_enthalpy_kcal_per_mol": 90.4}
{"bond": "C-C", "radicals_formed": "C[CH]C1CC(CC)C(=O)O1 + [CH3] (methyl radical)", "bond_dissociation_enthalpy_kcal_per_mol": 90.1}
{"bond": "C-C", "radicals_formed": "CCC1C[CH]OC1=O + C[CH]C (isopropyl radical)", "bond_dissociation_enthalpy_kcal_per_mol": 88.4}
{"bond": "C-C", "radicals_formed": "[CH2]C (ethyl radical) + CC(C)C1C[CH]C(=O)O1", "bond_dissociation_enthalpy_kcal_per_mol": 84.7}

## CCC1CC(C(F)(F)F)OC1=O

{"bond": "C-F", "radicals_formed": "CCC1CC([C](F)F)OC1=O + [F] (fluorine atom)", "bond_dissociation_enthalpy_kcal_per_mol": 127.1}
{"bond": "C-H", "radicals_formed": "[CH2]CC1CC(C(F)(F)F)OC1=O + [H] (hydrogen atom)", "bond_dissociation_enthalpy_kcal_per_mol": 101.6}
{"bond": "C-H", "radicals_formed": "CCC1[CH]C(C(F)(F)F)OC1=O + [H] (hydrogen atom)", "bond_dissociation_enthalpy_kcal_per_mol": 99.8}
{"bond": "C-H", "radicals_formed": "C[CH]C1CC(C(F)(F)F)OC1=O + [H] (hydrogen atom)", "bond_dissociation_enthalpy_kcal_per_mol": 99.7}
{"bond": "C-H", "radicals_formed": "CCC1C[C](C(F)(F)F)OC1=O + [H] (hydrogen atom)", "bond_dissociation_enthalpy_kcal_per_mol": 98.1}
{"bond": "C-C", "radicals_formed": "CCC1C[CH]OC1=O + F[C](F)F", "bond_dissociation_enthalpy_kcal_per_mol": 95.7}
{"bond": "C-H", "radicals_formed": "CC[C]1CC(C(F)(F)F)OC1=O + [H] (hydrogen atom)", "bond_dissociation_enthalpy_kcal_per_mol": 91.4}
{"bond": "C-C", "radicals_formed": "[CH3] (methyl radical) + [CH2]C1CC(C(F)(F)F)OC1=O", "bond_dissociation_enthalpy_kcal_per_mol": 90.8}
{"bond": "C-C", "radicals_formed": "[CH2]C (ethyl radical) + O=C1[CH]CC(C(F)(F)F)O1", "bond_dissociation_enthalpy_kcal_per_mol": 84.8}

## CCC1CC(C(N)=O)C(=O)O1

{"bond": "N-H", "radicals_formed": "CCC1CC(C([NH])=O)C(=O)O1 + [H] (hydrogen atom)", "bond_dissociation_enthalpy_kcal_per_mol": 114.9}
{"bond": "C-N", "radicals_formed": "CCC1CC([C]=O)C(=O)O1 + [NH2] (amino radical)", "bond_dissociation_enthalpy_kcal_per_mol": 104.3}
{"bond": "C-H", "radicals_formed": "[CH2]CC1CC(C(N)=O)C(=O)O1 + [H] (hydrogen atom)", "bond_dissociation_enthalpy_kcal_per_mol": 102.0}
{"bond": "C-H", "radicals_formed": "CCC1[CH]C(C(N)=O)C(=O)O1 + [H] (hydrogen atom)", "bond_dissociation_enthalpy_kcal_per_mol": 100.3}
{"bond": "C-H", "radicals_formed": "C[CH]C1CC(C(N)=O)C(=O)O1 + [H] (hydrogen atom)", "bond_dissociation_enthalpy_kcal_per_mol": 99.9}
{"bond": "C-H", "radicals_formed": "CC[C]1CC(C(N)=O)C(=O)O1 + [H] (hydrogen atom)", "bond_dissociation_enthalpy_kcal_per_mol": 96.8}
{"bond": "C-C", "radicals_formed": "[CH3] (methyl radical) + [CH2]C1CC(C(N)=O)C(=O)O1", "bond_dissociation_enthalpy_kcal_per_mol": 91.5}
{"bond": "C-C", "radicals_formed": "[CH2]C (ethyl radical) + NC(=O)C1C[CH]OC1=O", "bond_dissociation_enthalpy_kcal_per_mol": 90.1}
{"bond": "C-H", "radicals_formed": "CCC1C[C](C(N)=O)C(=O)O1 + [H] (hydrogen atom)", "bond_dissociation_enthalpy_kcal_per_mol": 89.7}
{"bond": "C-C", "radicals_formed": "CCC1C[CH]C(=O)O1 + N[C]=O", "bond_dissociation_enthalpy_kcal_per_mol": 84.5}

## CCC1CC(C)C(=O)O1

{"bond": "C-H", "radicals_formed": "[CH2]C1CC(CC)OC1=O + [H] (hydrogen atom)", "bond_dissociation_enthalpy_kcal_per_mol": 102.6}
{"bond": "C-H", "radicals_formed": "[CH2]CC1CC(C)C(=O)O1 + [H] (hydrogen atom)", "bond_dissociation_enthalpy_kcal_per_mol": 101.9}
{"bond": "C-H", "radicals_formed": "CCC1[CH]C(C)C(=O)O1 + [H] (hydrogen atom)", "bond_dissociation_enthalpy_kcal_per_mol": 99.9}
{"bond": "C-H", "radicals_formed": "C[CH]C1CC(C)C(=O)O1 + [H] (hydrogen atom)", "bond_dissociation_enthalpy_kcal_per_mol": 99.9}
{"bond": "C-H", "radicals_formed": "CC[C]1CC(C)C(=O)O1 + [H] (hydrogen atom)", "bond_dissociation_enthalpy_kcal_per_mol": 96.3}
{"bond": "C-H", "radicals_formed": "CCC1C[C](C)C(=O)O1 + [H] (hydrogen atom)", "bond_dissociation_enthalpy_kcal_per_mol": 91.3}
{"bond": "C-C", "radicals_formed": "[CH3] (methyl radical) + [CH2]C1CC(C)C(=O)O1", "bond_dissociation_enthalpy_kcal_per_mol": 91.2}
{"bond": "C-C", "radicals_formed": "[CH2]C (ethyl radical) + CC1C[CH]OC1=O", "bond_dissociation_enthalpy_kcal_per_mol": 89.3}
{"bond": "C-C", "radicals_formed": "CCC1C[CH]C(=O)O1 + [CH3] (methyl radical)", "bond_dissociation_enthalpy_kcal_per_mol": 85.5}

## CCC1CC(C2CC2)C(=O)O1

{"bond": "C-H", "radicals_formed": "CCC1CC(C2[CH]C2)C(=O)O1 + [H] (hydrogen atom)", "bond_dissociation_enthalpy_kcal_per_mol": 108.8}
{"bond": "C-H", "radicals_formed": "CCC1CC([C]2CC2)C(=O)O1 + [H] (hydrogen atom)", "bond_dissociation_enthalpy_kcal_per_mol": 105.6}
{"bond": "C-H", "radicals_formed": "[CH2]CC1CC(C2CC2)C(=O)O1 + [H] (hydrogen atom)", "bond_dissociation_enthalpy_kcal_per_mol": 101.9}
{"bond": "C-H", "radicals_formed": "C[CH]C1CC(C2CC2)C(=O)O1 + [H] (hydrogen atom)", "bond_dissociation_enthalpy_kcal_per_mol": 99.9}
{"bond": "C-H", "radicals_formed": "CCC1[CH]C(C2CC2)C(=O)O1 + [H] (hydrogen atom)", "bond_dissociation_enthalpy_kcal_per_mol": 99.8}
{"bond": "C-H", "radicals_formed": "CC[C]1CC(C2CC2)C(=O)O1 + [H] (hydrogen atom)", "bond_dissociation_enthalpy_kcal_per_mol": 96.2}
{"bond": "C-C", "radicals_formed": "CCC1C[CH]C(=O)O1 + [CH]1CC1", "bond_dissociation_enthalpy_kcal_per_mol": 93.5}
{"bond": "C-C", "radicals_formed": "[CH3] (methyl radical) + [CH2]C1CC(C2CC2)C(=O)O1", "bond_dissociation_enthalpy_kcal_per_mol": 91.3}
{"bond": "C-C", "radicals_formed": "[CH2]C (ethyl radical) + O=C1O[CH]CC1C1CC1", "bond_dissociation_enthalpy_kcal_per_mol": 89.3}
{"bond": "C-H", "radicals_formed": "CCC1C[C](C2CC2)C(=O)O1 + [H] (hydrogen atom)", "bond_dissociation_enthalpy_kcal_per_mol": 88.0}

## CCC1CC(C=O)C(=O)O1

{"bond": "C-H", "radicals_formed": "[CH2]CC1CC(C=O)C(=O)O1 + [H] (hydrogen atom)", "bond_dissociation_enthalpy_kcal_per_mol": 102.1}
{"bond": "C-H", "radicals_formed": "CCC1[CH]C(C=O)C(=O)O1 + [H] (hydrogen atom)", "bond_dissociation_enthalpy_kcal_per_mol": 100.1}
{"bond": "C-H", "radicals_formed": "C[CH]C1CC(C=O)C(=O)O1 + [H] (hydrogen atom)", "bond_dissociation_enthalpy_kcal_per_mol": 99.9}
{"bond": "C-H", "radicals_formed": "CC[C]1CC(C=O)C(=O)O1 + [H] (hydrogen atom)", "bond_dissociation_enthalpy_kcal_per_mol": 96.8}
{"bond": "C-H", "radicals_formed": "CCC1CC([C]=O)C(=O)O1 + [H] (hydrogen atom)", "bond_dissociation_enthalpy_kcal_per_mol": 91.8}
{"bond": "C-C", "radicals_formed": "[CH3] (methyl radical) + [CH2]C1CC(C=O)C(=O)O1", "bond_dissociation_enthalpy_kcal_per_mol": 91.4}
{"bond": "C-C", "radicals_formed": "[CH2]C (ethyl radical) + O=CC1C[CH]OC1=O", "bond_dissociation_enthalpy_kcal_per_mol": 90.0}
{"bond": "C-H", "radicals_formed": "CCC1C[C](C=O)C(=O)O1 + [H] (hydrogen atom)", "bond_dissociation_enthalpy_kcal_per_mol": 88.4}
{"bond": "C-C", "radicals_formed": "CCC1C[CH]C(=O)O1 + [CH]=O (formyl radical)", "bond_dissociation_enthalpy_kcal_per_mol": 77.5}